**Conformers, calculated (gas phase, atoms numbered as in the SMILES, hydrogens last, ±0.4 kJ/mol)**

**CC(=O)C/C=C/OCc1cccs1**

conformer: shape | ΔE (kJ/mol)
1: C1-C2-C4-C5 -168°; C2-C4-C5-C6 128°; C5-C6-O7-C8 1°; C6-O7-C8-C9 178°; O7-C8-C9-C10 -111° | 0.0
2: C1-C2-C4-C5 85°; C2-C4-C5-C6 -114°; C5-C6-O7-C8 -2°; C6-O7-C8-C9 -179°; O7-C8-C9-C10 -114° | 0.3
3: C1-C2-C4-C5 87°; C2-C4-C5-C6 -115°; C5-C6-O7-C8 -1°; C6-O7-C8-C9 73°; O7-C8-C9-C10 -137° | 0.5
4: C1-C2-C4-C5 -166°; C2-C4-C5-C6 129°; C5-C6-O7-C8 10°; C6-O7-C8-C9 78°; O7-C8-C9-C10 -96° | 1.5
5: C1-C2-C4-C5 -83°; C2-C4-C5-C6 114°; C5-C6-O7-C8 3°; C6-O7-C8-C9 -75°; O7-C8-C9-C10 -35° | 3.1

**CC(=O)C/C=C\OCc1cccs1**

1: C1-C2-C4-C5 -81°; C2-C4-C5-C6 111°; C5-C6-O7-C8 -147°; C6-O7-C8-C9 77°; O7-C8-C9-C10 -91° | 0.0
2: C1-C2-C4-C5 80°; C2-C4-C5-C6 -109°; C5-C6-O7-C8 149°; C6-O7-C8-C9 -79°; O7-C8-C9-C10 -89° | 0.9
3: C1-C2-C4-C5 80°; C2-C4-C5-C6 -100°; C5-C6-O7-C8 -155°; C6-O7-C8-C9 67°; O7-C8-C9-C10 -120° | 2.1
4: C1-C2-C4-C5 80°; C2-C4-C5-C6 -101°; C5-C6-O7-C8 -151°; C6-O7-C8-C9 65°; O7-C8-C9-C10 -119° | 2.1

**CC(=O)[C@H]1CCCO1**

conformer: shape; ΔE (kJ/mol)
1: C1-C2-C4-C5 -144°; 0.0
2: C1-C2-C4-C5 -132°; 1.2
3: C1-C2-C4-C5 89°; 5.4
4: C1-C2-C4-C5 81°; 6.4